Proton affinities of CC(=O)Oc1cnc(F)nc1, computed (isolated molecules, 298.15 K, ±0.5 kcal/mol):

ion formed	atom	proton affinity (kcal/mol)
CC(=O)Oc1cnc(F)[nH+]c1	N	205.6
CC(=[OH+])Oc1cnc(F)nc1	O	184.3